Reaction enthalpies from bond strengths (calculated, gas phase, 298.15 K, bond dissociation enthalpies in kJ/mol, ±3 kJ/mol)

C#Cc1ccc2ccc(CN)nc2c1 + hydrogen chloride, Cl -> NCCl + C#Cc1ccc2cccnc2c1; broken C-C in C#Cc1ccc2ccc(CN)nc2c1 384, Cl-H in hydrogen chloride, Cl 431; formed C-Cl in NCCl 343, C-H in C#Cc1ccc2cccnc2c1 445; ΔH 815 - 788 = 27 kJ/mol

C#Cc1ccc2ccc(CO)cc2n1 + methane, C -> methanol, CO + C#Cc1ccc2ccc(C)cc2n1; broken O-C in C#Cc1ccc2ccc(CO)cc2n1 338, C-H in methane, C 438; formed O-C in methanol, CO 384, C-H in C#Cc1ccc2ccc(C)cc2n1 373; ΔH 776 - 757 = 19 kJ/mol